**Electron affinities of radicals (computed, isolated molecules, 298.15 K, ±2 kJ/mol)**

radical: anion | electron affinity (kJ/mol)
[NH]c1ccc(Cc2ccccc2)cc1N: [NH-]c1ccc(Cc2ccccc2)cc1N | 148.8
[NH]c1cc(Cc2ccccc2)ccc1N: [NH-]c1cc(Cc2ccccc2)ccc1N | 152.0
[NH]c1ccc(-c2ccccc2)c(S)c1: [NH-]c1ccc(-c2ccccc2)c(S)c1 | 195.3
[NH]c1ccc(Br)c(S)c1: [NH-]c1ccc(Br)c(S)c1 | 203.0
Nc1ccc(-c2ccccc2)c([S])c1: Nc1ccc(-c2ccccc2)c([S-])c1 | 235.6
Nc1ccc(Br)c([S])c1: Nc1ccc(Br)c([S-])c1 | 248.9
[NH]c1ccc(C=O)c(O)c1: [NH-]c1ccc(C=O)c(O)c1 | 261.8
Nc1ccc(C=O)c([O])c1: Nc1ccc(C=O)c([O-])c1 | 274.4